Conformers, calculated (gas phase, atoms numbered as in the SMILES, hydrogens last, machine-learned potential, ±0.1 kcal/mol)

**CONc1ccccc1**

conformer: shape | energy above the lowest (kcal/mol)
- 1: C1-O2-N3-C4 119°; O2-N3-C4-C5 -25° | 0.00
- 2: C1-O2-N3-C4 -70°; O2-N3-C4-C5 151° | 1.66

**CONc1nc(C(=O)O)nnc1C(=O)N1C[C@@H](C(F)F)CS[C@@H]1O**

- 1: C1-O2-N3-C4 -85°; O2-N3-C4-N5 11°; N5-C6-C7-O8 22°; C6-C7-O9-H29 -179°; N11-C12-C13-O14 152°; hydrogen bond N3-H···O14 1.92 Å; hydrogen bond O24-H···N11 2.05 Å | 0.00
- 2: C1-O2-N3-C4 -92°; O2-N3-C4-N5 18°; N5-C6-C7-O8 29°; C6-C7-O9-H29 -179°; N11-C12-C13-O14 -142°; hydrogen bond N3-H···O14 1.96 Å | 0.67
- 3: C1-O2-N3-C4 90°; O2-N3-C4-N5 -16°; N5-C6-C7-O8 -4°; C6-C7-O9-H29 1°; N11-C12-C13-O14 154°; hydrogen bond N3-H···O14 1.90 Å; hydrogen bond O9-H···N10 1.97 Å | 1.15
- 4: C1-O2-N3-C4 99°; O2-N3-C4-N5 -15°; N5-C6-C7-O8 -177°; C6-C7-O9-H29 0°; N11-C12-C13-O14 144°; hydrogen bond N3-H···O14 1.95 Å; hydrogen bond O9-H···N5 1.97 Å | 1.23
- 5: C1-O2-N3-C4 -85°; O2-N3-C4-N5 11°; N5-C6-C7-O8 24°; C6-C7-O9-H29 -179°; N11-C12-C13-O14 154°; hydrogen bond N3-H···O14 1.91 Å | 1.52

**CONc1ncon1**

- 1: C1-O2-N3-C4 104°; O2-N3-C4-N5 157° | 0.00
- 2: C1-O2-N3-C4 110°; O2-N3-C4-N5 -53° | 0.17

**COc1[nH]c(C(=O)O)c(C(F)(F)F)c1C(F)F**

- 1: C1-O2-C3-N4 1°; N4-C5-C6-O7 0°; C5-C6-O8-H22 180°; C5-C9-C10-F11 -180°; C9-C14-C15-F16 -60° | 0.00
- 2: C1-O2-C3-N4 142°; N4-C5-C6-O7 176°; C5-C6-O8-H22 179°; C5-C9-C10-F11 -171°; C9-C14-C15-F16 135° | 0.11
- 3: C1-O2-C3-N4 97°; N4-C5-C6-O7 -3°; C5-C6-O8-H22 -180°; C5-C9-C10-F11 -54°; C9-C14-C15-F16 52° | 0.62
- 4: C1-O2-C3-N4 1°; N4-C5-C6-O7 -3°; C5-C6-O8-H22 -6°; C5-C9-C10-F11 35°; C9-C14-C15-F16 -49° | 1.94
- 5: C1-O2-C3-N4 0°; N4-C5-C6-O7 -180°; C5-C6-O8-H22 -180°; C5-C9-C10-F11 180°; C9-C14-C15-F16 -60° | 2.03